Calculated positions (Å), relaxed molecules. Atoms in the order of the SMILES, hydrogens last

CC(C)(C)BCCCl:

atom	x (Å)	y (Å)	z (Å)
C1	-1.60	0.42	-1.00
C2	-0.67	-0.61	-0.35
C3	0.36	-1.09	-1.40
C4	-1.48	-1.82	0.11
B5	0.27	-0.05	0.76
C6	0.69	1.46	0.88
C7	2.07	1.68	1.46
Cl8	3.31	0.97	0.37
H9	-2.33	0.80	-0.29
H10	-1.04	1.26	-1.41
H11	-2.15	-0.04	-1.83
H12	1.03	-1.85	-1.00
H13	0.97	-0.26	-1.78
H14	-0.17	-1.52	-2.25
H15	-2.23	-1.53	0.86
H16	-2.02	-2.27	-0.73
H17	-0.84	-2.58	0.56
H18	0.74	-0.82	1.55
H19	-0.04	1.91	1.56
H20	0.60	2.01	-0.06
H21	2.19	1.18	2.42
H22	2.33	2.73	1.57

Bonds of each atom but hydrogen, with their lengths:
C1: C2 1.53, H9 1.09, H10 1.09, H11 1.10
C2: C1 1.53, C3 1.55, C4 1.53, B5 1.56
C3: C2 1.55, H12 1.09, H13 1.10, H14 1.09
C4: C2 1.53, H15 1.10, H16 1.10, H17 1.09
B5: C2 1.56, C6 1.57, H18 1.20
C6: B5 1.57, C7 1.51, H19 1.09, H20 1.09
C7: C6 1.51, Cl8 1.80, H21 1.09, H22 1.09
Cl8: C7 1.80

Angles: C1–C2–C3 109°, C1–C2–C4 110°, C1–C2–B5 115°, C3–C2–C4 108°, C3–C2–B5 101°, C4–C2–B5 113°, C2–B5–C6 124°, B5–C6–C7 114°, C6–C7–Cl8 110°

C[S@](=O)[C@@H]1CN1:

atom	x (Å)	y (Å)	z (Å)
C1	1.82	-0.88	-0.13
S2	0.08	-1.14	-0.49
O3	-0.17	-0.53	-1.82
C4	-0.53	0.09	0.68
C5	-1.81	0.72	0.33
N6	-0.55	1.46	0.20
H7	2.05	0.17	-0.27
H8	2.02	-1.20	0.89
H9	2.38	-1.49	-0.83
H10	-0.24	-0.08	1.71
H11	-2.47	1.05	1.12
H12	-2.28	0.40	-0.59
H13	-0.29	1.44	-0.79

Bonds of each atom but hydrogen, with their lengths:
C1: S2 1.80, H7 1.08, H8 1.09, H9 1.08
S2: C1 1.80, O3 1.48, C4 1.80
O3: S2 1.48
C4: S2 1.80, C5 1.47, N6 1.45, H10 1.08
C5: C4 1.47, N6 1.47, H11 1.08, H12 1.08
N6: C4 1.45, C5 1.47, H13 1.02

Angles: C1–S2–O3 106°, C1–S2–C4 96°, O3–S2–C4 104°, S2–C4–C5 116°, S2–C4–N6 116°, C5–C4–N6 60°, C4–C5–N6 59°, C4–N6–C5 60°

C=C/C=C/C=N/c1ccc(Cl)cc1:

atom	x (Å)	y (Å)	z (Å)
C1	2.55	-3.12	-3.64
C2	1.51	-2.31	-3.39
C3	1.28	-1.68	-2.11
C4	0.23	-0.87	-1.85
C5	0.04	-0.26	-0.55
N6	-0.97	0.49	-0.31
C7	-1.06	1.08	0.96
C8	0.04	1.63	1.62
C9	-0.11	2.21	2.88
C10	-1.36	2.24	3.47
Cl11	-1.55	2.96	5.03
C12	-2.47	1.72	2.82
C13	-2.32	1.15	1.56
H14	2.69	-3.57	-4.60
H15	3.27	-3.34	-2.86
H16	0.79	-2.11	-4.18
H17	2.00	-1.88	-1.32
H18	-0.51	-0.65	-2.61
H19	0.79	-0.49	0.22
H20	1.01	1.63	1.15
H21	0.74	2.65	3.39
H22	-3.44	1.76	3.29
H23	-3.17	0.75	1.03

Bonds of each atom but hydrogen, with their lengths:
C1: C2 1.34, H14 1.07, H15 1.08
C2: C1 1.34, C3 1.45, H16 1.09
C3: C2 1.45, C4 1.35, H17 1.09
C4: C3 1.35, C5 1.45, H18 1.08
C5: C4 1.45, N6 1.28, H19 1.10
N6: C5 1.28, C7 1.40
C7: N6 1.40, C8 1.40, C13 1.40
C8: C7 1.40, C9 1.40, H20 1.08
C9: C8 1.40, C10 1.38, H21 1.08
C10: C9 1.38, Cl11 1.73, C12 1.39
Cl11: C10 1.73
C12: C10 1.39, C13 1.39, H22 1.08
C13: C7 1.40, C12 1.39, H23 1.08

Angles: C1–C2–C3 123°, C2–C3–C4 124°, C3–C4–C5 122°, C4–C5–N6 121°, C5–N6–C7 118°, N6–C7–C8 123°, N6–C7–C13 118°, C8–C7–C13 119°, C7–C8–C9 120°, C8–C9–C10 119°, C9–C10–Cl11 120°, C9–C10–C12 121°, Cl11–C10–C12 119°, C10–C12–C13 119°, C7–C13–C12 120°

C3=C4 E: C2 and C5 on opposite sides
C5=N6 E: C4 and C7 on opposite sides

COC(CC(=O)O)(OC)C(F)(F)F:

atom	x (Å)	y (Å)	z (Å)
C1	0.35	1.17	1.82
O2	-0.64	1.14	0.80
C3	-0.52	0.11	-0.13
C4	-0.60	-1.31	0.47
C5	0.76	-1.91	0.71
O6	1.47	-1.70	1.65
O7	1.09	-2.78	-0.26
O8	0.66	0.16	-0.86
C9	0.97	1.39	-1.52
C10	-1.76	0.31	-1.03
F11	-1.68	-0.47	-2.11
F12	-1.89	1.57	-1.46
F13	-2.88	-0.01	-0.38
H14	1.35	1.14	1.39
H15	0.24	0.33	2.50
H16	0.20	2.10	2.35
H17	-1.14	-1.26	1.41
H18	-1.14	-1.95	-0.22
H19	1.97	-3.12	-0.04
H20	0.75	2.24	-0.88
H21	2.03	1.35	-1.73
H22	0.41	1.48	-2.45

Bonds of each atom but hydrogen, with their lengths:
C1: O2 1.42, H14 1.09, H15 1.09, H16 1.08
O2: C1 1.42, C3 1.39
C3: O2 1.39, C4 1.54, O8 1.39, C10 1.55
C4: C3 1.54, C5 1.51, H17 1.09, H18 1.09
C5: C4 1.51, O6 1.20, O7 1.34
O6: C5 1.20
O7: C5 1.34, H19 0.97
O8: C3 1.39, C9 1.43
C9: O8 1.43, H20 1.09, H21 1.08, H22 1.09
C10: C3 1.55, F11 1.33, F12 1.34, F13 1.33
F11: C10 1.33
F12: C10 1.34
F13: C10 1.33

Angles: C1–O2–C3 116°, O2–C3–C4 115°, O2–C3–O8 113°, O2–C3–C10 103°, C4–C3–O8 106°, C4–C3–C10 108°, O8–C3–C10 112°, C3–C4–C5 112°, C4–C5–O6 126°, C4–C5–O7 111°, O6–C5–O7 122°, C3–O8–C9 117°, C3–C10–F11 110°, C3–C10–F12 113°, C3–C10–F13 111°, F11–C10–F12 107°, F11–C10–F13 108°, F12–C10–F13 108°

CC(=O)[C@H](O)CC(=O)CCc1ccccc1:

atom	x (Å)	y (Å)	z (Å)
C1	-0.44	-0.49	-3.54
C2	-0.97	-0.01	-2.23
O3	-0.95	1.15	-1.89
C4	-1.59	-1.03	-1.28
O5	-1.97	-0.41	-0.08
C6	-0.66	-2.21	-0.98
C7	0.60	-1.71	-0.30
O8	1.50	-1.24	-0.97
C9	0.66	-1.79	1.20
C10	1.60	-0.76	1.82
C11	1.04	0.63	1.70
C12	0.04	1.06	2.57
C13	-0.54	2.32	2.43
C14	-0.13	3.17	1.41
C15	0.87	2.75	0.54
C16	1.45	1.50	0.68
H17	-0.41	0.33	-4.25
H18	0.58	-0.86	-3.38
H19	-1.03	-1.31	-3.94
H20	-2.48	-1.43	-1.79
H21	-1.75	0.53	-0.19
H22	-0.38	-2.72	-1.90
H23	-1.20	-2.91	-0.34
H24	-0.35	-1.68	1.59
H25	0.99	-2.81	1.44
H26	1.75	-1.00	2.87
H27	2.57	-0.81	1.33
H28	-0.30	0.40	3.36
H29	-1.32	2.63	3.12
H30	-0.58	4.14	1.29
H31	1.19	3.40	-0.27
H32	2.21	1.17	-0.01

Bonds of each atom but hydrogen, with their lengths:
C1: C2 1.49, H17 1.09, H18 1.10, H19 1.09
C2: C1 1.49, O3 1.21, C4 1.53
O3: C2 1.21
C4: C2 1.53, O5 1.40, C6 1.53, H20 1.10
O5: C4 1.40, H21 0.97
C6: C4 1.53, C7 1.52, H22 1.09, H23 1.09
C7: C6 1.52, O8 1.22, C9 1.50
O8: C7 1.22
C9: C7 1.50, C10 1.53, H24 1.09, H25 1.10
C10: C9 1.53, C11 1.50, H26 1.09, H27 1.09
C11: C10 1.50, C12 1.39, C16 1.40
C12: C11 1.39, C13 1.39, H28 1.08
C13: C12 1.39, C14 1.39, H29 1.09
C14: C13 1.39, C15 1.39, H30 1.08
C15: C14 1.39, C16 1.39, H31 1.09
C16: C11 1.40, C15 1.39, H32 1.08

Angles: C1–C2–O3 123°, C1–C2–C4 118°, O3–C2–C4 118°, C2–C4–O5 110°, C2–C4–C6 113°, O5–C4–C6 110°, C4–C6–C7 110°, C6–C7–O8 120°, C6–C7–C9 118°, O8–C7–C9 123°, C7–C9–C10 113°, C9–C10–C11 111°, C10–C11–C12 120°, C10–C11–C16 122°, C12–C11–C16 118°, C11–C12–C13 121°, C12–C13–C14 120°, C13–C14–C15 119°, C14–C15–C16 121°, C11–C16–C15 121°

C4 [C@H]: H20, O5, C6 anticlockwise seen from C2

C=C[C@H](C=O)/C=C\Oc1ccccc1:

atom	x (Å)	y (Å)	z (Å)
C1	-1.12	2.14	2.79
C2	-0.07	1.34	2.99
C3	0.01	-0.09	2.49
C4	-0.06	-1.00	3.70
O5	0.83	-1.73	4.06
C6	1.24	-0.33	1.67
C7	1.28	-0.16	0.36
O8	0.19	0.33	-0.32
C9	0.04	-0.05	-1.63
C10	0.50	-1.27	-2.11
C11	0.28	-1.60	-3.44
C12	-0.40	-0.74	-4.28
C13	-0.87	0.48	-3.79
C14	-0.65	0.82	-2.46
H15	-1.13	3.15	3.16
H16	-1.98	1.80	2.23
H17	0.79	1.70	3.54
H18	-0.89	-0.28	1.90
H19	-1.00	-0.92	4.28
H20	2.14	-0.66	2.17
H21	2.16	-0.33	-0.25
H22	1.01	-1.96	-1.45
H23	0.64	-2.55	-3.82
H24	-0.57	-1.00	-5.32
H25	-1.40	1.16	-4.43
H26	-1.00	1.76	-2.06

Bonds of each atom but hydrogen, with their lengths:
C1: C2 1.34, H15 1.08, H16 1.08
C2: C1 1.34, C3 1.52, H17 1.08
C3: C2 1.52, C4 1.52, C6 1.50, H18 1.09
C4: C3 1.52, O5 1.21, H19 1.11
O5: C4 1.21
C6: C3 1.50, C7 1.32, H20 1.08
C7: C6 1.32, O8 1.37, H21 1.08
O8: C7 1.37, C9 1.37
C9: O8 1.37, C10 1.39, C14 1.39
C10: C9 1.39, C11 1.39, H22 1.08
C11: C10 1.39, C12 1.38, H23 1.08
C12: C11 1.38, C13 1.40, H24 1.09
C13: C12 1.40, C14 1.39, H25 1.07
C14: C9 1.39, C13 1.39, H26 1.08

Angles: C1–C2–C3 124°, C2–C3–C4 107°, C2–C3–C6 112°, C4–C3–C6 112°, C3–C4–O5 125°, C3–C6–C7 123°, C6–C7–O8 121°, C7–O8–C9 117°, O8–C9–C10 122°, O8–C9–C14 117°, C10–C9–C14 121°, C9–C10–C11 119°, C10–C11–C12 121°, C11–C12–C13 120°, C12–C13–C14 120°, C9–C14–C13 120°

C3 [C@H]: H18, C4, C6 anticlockwise seen from C2
C6=C7 Z: C3 and O8 on the same side

C/N=C(/C)c1ccc(OC)cc1:

atom	x (Å)	y (Å)	z (Å)
C1	-2.82	-0.88	-1.25
N2	-2.44	0.36	-1.90
C3	-1.40	1.00	-1.52
C4	-1.08	2.30	-2.20
C5	-0.43	0.56	-0.47
C6	0.20	-0.67	-0.55
C7	1.13	-1.08	0.41
C8	1.42	-0.24	1.49
O9	2.29	-0.53	2.48
C10	2.93	-1.79	2.42
C11	0.79	1.01	1.58
C12	-0.12	1.40	0.61
H13	-2.57	-1.72	-1.91
H14	-3.90	-0.88	-1.14
H15	-2.35	-1.05	-0.28
H16	-1.85	2.52	-2.94
H17	-0.10	2.26	-2.67
H18	-1.05	3.12	-1.47
H19	-0.01	-1.33	-1.38
H20	1.61	-2.04	0.31
H21	3.53	-1.88	1.51
H22	2.21	-2.61	2.45
H23	3.58	-1.84	3.28
H24	1.02	1.64	2.42
H25	-0.59	2.37	0.69

Bonds of each atom but hydrogen, with their lengths:
C1: N2 1.45, H13 1.10, H14 1.09, H15 1.09
N2: C1 1.45, C3 1.28
C3: N2 1.28, C4 1.50, C5 1.50
C4: C3 1.50, H16 1.09, H17 1.09, H18 1.10
C5: C3 1.50, C6 1.38, C12 1.40
C6: C5 1.38, C7 1.40, H19 1.08
C7: C6 1.40, C8 1.40, H20 1.08
C8: C7 1.40, O9 1.35, C11 1.40
O9: C8 1.35, C10 1.41
C10: O9 1.41, H21 1.09, H22 1.09, H23 1.08
C11: C8 1.40, C12 1.39, H24 1.07
C12: C5 1.40, C11 1.39, H25 1.08

Angles: C1–N2–C3 121°, N2–C3–C4 118°, N2–C3–C5 126°, C4–C3–C5 116°, C3–C5–C6 121°, C3–C5–C12 121°, C6–C5–C12 118°, C5–C6–C7 122°, C6–C7–C8 119°, C7–C8–O9 125°, C7–C8–C11 119°, O9–C8–C11 116°, C8–O9–C10 117°, C8–C11–C12 120°, C5–C12–C11 121°

N2=C3 Z: C1 and C5 on the same side

N#Cc1ccc([C@H]2COOO2)cc1:

atom	x (Å)	y (Å)	z (Å)
N1	3.35	2.31	-3.05
C2	2.65	1.74	-2.32
C3	1.77	1.04	-1.43
C4	0.54	0.56	-1.89
C5	-0.30	-0.12	-1.03
C6	0.07	-0.32	0.30
C7	-0.87	-1.01	1.24
C8	-2.21	-0.26	1.49
O9	-3.16	-1.05	0.80
O10	-2.66	-2.36	1.07
O11	-1.29	-2.23	0.63
C12	1.29	0.16	0.76
C13	2.15	0.84	-0.10
H14	0.27	0.72	-2.92
H15	-1.25	-0.50	-1.38
H16	-0.38	-1.22	2.19
H17	-2.23	0.73	1.05
H18	-2.44	-0.22	2.56
H19	1.59	-0.01	1.79
H20	3.10	1.21	0.25

Bonds of each atom but hydrogen, with their lengths:
N1: C2 1.16
C2: N1 1.16, C3 1.43
C3: C2 1.43, C4 1.40, C13 1.40
C4: C3 1.40, C5 1.38, H14 1.08
C5: C4 1.38, C6 1.39, H15 1.08
C6: C5 1.39, C7 1.50, C12 1.39
C7: C6 1.50, C8 1.56, O11 1.43, H16 1.09
C8: C7 1.56, O9 1.42, H17 1.08, H18 1.10
O9: C8 1.42, O10 1.43
O10: O9 1.43, O11 1.44
O11: C7 1.43, O10 1.44
C12: C6 1.39, C13 1.39, H19 1.09
C13: C3 1.40, C12 1.39, H20 1.08

Angles: N1–C2–C3 179°, C2–C3–C4 120°, C2–C3–C13 120°, C4–C3–C13 120°, C3–C4–C5 120°, C4–C5–C6 120°, C5–C6–C7 120°, C5–C6–C12 120°, C7–C6–C12 120°, C6–C7–C8 115°, C6–C7–O11 108°, C8–C7–O11 103°, C7–C8–O9 103°, C8–O9–O10 101°, O9–O10–O11 101°, C7–O11–O10 103°, C6–C12–C13 120°, C3–C13–C12 119°